Computed forces (±0.009 eV/Å), one bond to hydrogen stretched or pressed. Atoms in the order of the SMILES, hydrogens last

molecule,bond,relaxed length (Å),length (Å),"force on H, away from its neighbour (eV/Å)",energy above the relaxed shape (eV)
OCCC[C@@H](O)[C@@H](O)Br,C2–H12,1.093,1.420,-4.254,0.950
C#CC/C(=N\CS(C)(=O)=O)OC,C3–H14,1.091,0.959,6.406,0.369
C=C[C@@H](O/C=C/S)c1ccc(N)cc1,C10–H23,1.083,1.299,-4.132,0.545
NC(=C=O)CCCl,N1–H9,1.008,1.311,-5.298,1.110
COC1=C[C@@H](c2ccncc2)C1,C12–H23,1.090,0.958,6.429,0.370
CC(=O)O[C@@H]1CCC=C[C@H]1C1CC1,C12–H27,1.079,1.189,-2.790,0.168